## Geometry, calculated (gas phase, Å, at the energy minimum)

19
C7H5N3O3S
C 0.83 0.12 -0.58
O 0.90 0.76 1.75
O -0.11 -1.09 -3.78
N -1.23 -0.80 -1.42
O 1.74 -0.22 -3.07
C 2.25 1.19 1.57
C -1.07 -0.13 0.89
N -4.23 -1.35 0.16
C 0.01 -0.42 -1.56
S -1.72 0.08 2.50
H 1.84 0.40 -0.82
H 2.31 1.98 0.83
C 0.27 0.27 0.68
N 0.59 -0.60 -2.93
H -2.93 -0.40 2.21
C -3.13 -1.05 -0.04
C -1.76 -0.65 -0.20
H 2.88 0.35 1.27
H 2.57 1.56 2.54
SMILES: COc1cc([N+](=O)[O-])nc(C#N)c1S

47
C16H26N2O2Si
H -2.91 1.20 2.15
H -3.85 -1.59 -2.57
H -3.28 3.24 -0.68
H -2.43 -0.12 -1.74
H 4.12 2.47 2.65
H -0.51 4.03 0.07
C -2.10 1.92 1.98
C 2.78 0.78 0.18
H 2.67 -1.13 1.19
C 3.96 1.64 1.96
Si -1.50 1.79 0.21
C -3.05 -1.90 -3.24
H -2.68 2.19 -1.96
C -0.97 0.02 -0.18
O 0.91 -4.60 -0.37
N 3.13 2.05 0.83
C 0.03 -0.67 0.52
H 1.03 -2.57 0.71
H 3.61 2.67 0.20
H -1.32 1.71 2.71
H 0.58 0.99 1.77
C -0.40 -2.68 -0.83
C -1.38 -1.97 -1.53
H -3.45 -2.59 -3.98
C 0.28 -2.00 0.18
H 0.65 -0.57 2.56
O -2.05 -2.62 -2.54
H -3.80 1.56 -0.74
H 2.45 0.89 3.31
H 1.98 0.91 -0.54
H -2.49 2.92 2.17
H -2.63 -1.03 -3.74
H 0.76 2.86 0.47
C 0.02 -4.11 -1.04
H 3.78 -0.24 3.06
C -1.66 -0.65 -1.20
C -2.95 2.22 -0.90
H -1.34 -4.40 -2.55
C 0.86 -0.06 1.62
H 4.94 1.28 1.63
H 3.64 0.33 -0.33
N -0.62 -4.82 -1.99
H 0.15 2.98 -1.18
H -0.33 -5.77 -2.12
C -0.14 3.02 -0.13
C 3.15 0.50 2.56
C 2.37 -0.10 1.37
SMILES: COc1cc([Si](C)(C)C)c(C[C@@H]2CCNC2)cc1C(N)=O

51
C17H29N2OPSi
H -0.26 -4.49 2.72
H 0.10 0.97 -3.48
H -4.78 3.82 2.17
C -3.93 0.66 2.00
H -5.40 2.54 -0.19
H 3.07 -0.36 -3.58
H 2.25 2.99 0.14
H 0.47 -4.42 1.10
H -2.25 -1.23 2.16
C 4.12 -2.93 -0.73
H 0.52 3.13 -0.25
H 1.73 3.96 -1.25
H -4.02 -0.18 2.69
H -6.43 2.39 1.23
C 0.33 -3.89 2.04
H -5.93 0.13 1.36
H -0.68 2.00 -2.27
C 0.23 1.84 -2.84
H 0.41 2.71 -3.48
H -3.52 3.18 1.10
H -4.76 0.26 0.04
H 1.31 -3.68 2.49
C -1.93 -0.42 1.49
P 1.70 1.60 -1.77
H 5.08 -3.16 -1.20
N -4.08 1.91 2.72
C 1.10 0.26 -0.67
C 1.52 3.06 -0.67
H 2.56 -2.05 -3.45
C 1.35 -1.90 0.38
C 3.34 -1.33 -3.17
Si 3.52 -1.25 -1.31
H -0.74 1.27 -0.14
C -5.43 2.20 0.84
H 4.91 0.04 0.28
C -0.63 -0.59 0.83
C -0.13 0.39 -0.01
O -0.40 -2.69 1.86
H 4.27 -1.65 -3.63
H 1.92 -2.81 0.53
H 3.43 -3.73 -1.00
C 0.13 -1.76 1.02
H 5.79 -0.29 -1.21
H 4.58 1.00 -1.17
N -2.65 0.61 1.29
C -5.08 0.70 0.98
C 1.86 -0.91 -0.48
H -3.24 2.13 3.24
H 4.27 -2.96 0.35
C -4.39 2.92 1.70
C 4.82 -0.00 -0.81
SMILES: COc1cc([Si](C)(C)C)c(P(C)C)cc1/C=N/[C@@H]1CCCN1

33
C13H17NOSi
H 2.32 -1.75 -4.65
H 2.47 1.76 -2.17
H -1.43 3.83 2.01
C 2.50 0.08 -3.50
C -1.67 -3.43 -0.22
H -2.57 -2.82 -0.16
H -0.50 3.56 0.52
C 1.08 -1.79 -2.91
C 0.65 -1.09 -1.76
C -1.22 3.11 1.21
C 1.16 0.20 -1.49
H 0.89 2.58 3.65
C 1.06 1.87 2.84
H -2.14 2.93 0.67
H 0.69 -2.78 -3.11
O -0.74 -2.87 -1.13
C -0.65 -0.89 0.25
N 0.79 0.94 -0.41
H 3.21 0.52 -4.19
C 2.09 0.77 -2.39
H -1.92 -4.41 -0.61
C 1.99 -1.22 -3.77
H -2.69 0.45 2.44
H -1.38 -0.27 3.38
H -2.03 1.31 3.83
C -1.76 0.67 2.99
H 1.46 0.95 3.27
H -1.24 -3.53 0.78
H 1.81 2.28 2.17
Si -0.51 1.53 1.89
C -0.28 -1.63 -0.84
C -0.09 0.41 0.44
H -1.35 -1.26 0.98
SMILES: COc1cc([Si](C)(C)C)nc2ccccc12

45
C17H21FN2O4
H -2.18 -2.89 -0.41
C 1.87 -1.68 2.71
H 1.00 -5.13 4.21
H -2.04 1.13 -0.81
C -0.41 4.32 -4.16
F -0.87 5.59 -2.23
C 0.16 -0.36 -0.20
H -1.17 -3.94 1.66
C -1.27 2.80 -1.88
H 0.95 1.23 -1.37
H 2.71 -1.06 2.99
O -2.22 -1.32 -1.67
H 4.10 -2.51 4.06
H -2.54 4.23 -3.87
H 1.00 5.04 -2.66
H 3.80 -3.11 5.71
H -0.91 1.66 -3.66
H 3.10 -1.56 5.19
H -1.33 -5.89 3.63
C 1.54 -2.83 3.40
C 0.01 0.69 -1.25
C 3.37 -2.57 4.87
H 1.84 0.44 0.77
C -0.00 4.62 -2.73
H -0.89 2.11 0.09
N 1.15 -0.29 0.74
N 0.14 -4.73 3.86
C -0.60 -1.49 0.05
H -0.23 0.20 -2.19
C -1.65 2.36 -3.28
C -1.74 -1.92 -0.72
O -0.52 -5.77 3.13
C -0.03 -2.14 1.21
H -2.04 3.49 -1.51
C 0.43 -3.63 3.02
C -0.34 -3.30 1.94
H -0.45 5.26 -4.71
C 1.06 -1.35 1.61
O 2.23 -3.30 4.48
H 0.38 3.71 -4.60
C -1.73 3.57 -4.20
C -1.10 1.68 -0.88
O -0.02 3.52 -1.90
H -2.60 1.83 -3.24
H -1.96 3.27 -5.22
SMILES: COc1cc2[nH]c(CC[C@@H]3CCC[C@@H](F)O3)c(C=O)c2cc1NO

18
C7H7N3O
H 1.15 -1.71 2.92
C -0.91 0.61 -3.18
C 1.28 -0.62 -0.76
C -1.00 0.49 0.40
H -1.85 0.90 0.92
C 0.30 -0.09 -1.58
C -0.84 0.47 -0.97
C 0.06 -0.08 1.11
H -2.50 1.36 -1.97
N 1.16 -0.61 0.57
H -1.31 0.85 -4.14
N 0.22 0.02 -2.96
N -1.61 0.90 -2.02
H 1.95 -0.13 2.99
H 2.18 -1.06 -1.17
O -0.05 -0.08 2.45
C 1.02 -0.66 3.18
H 0.74 -0.56 4.23
SMILES: COc1cc2[nH]cnc2cn1